Isomers of C11H20N2, calculated (isolated molecules, 298.15 K, ±1 kJ/mol):

isomer: enthalpy above the lowest of these (kJ/mol)
- C(=C/[C@H]1CCCCN1)/[C@@H]1CCNC1: 7
- C(=C/[C@H]1CCCCN1)/[C@H]1CCNC1: 5
- C(=C\[C@H]1CCCCN1)/[C@@H]1CCNC1: 0